**Reaction enthalpies from bond strengths (calculated, gas phase, 298.15 K, bond dissociation enthalpies in kJ/mol, from a machine-learned potential, ±2 kJ/mol)**

C=C(C)C=CN(C)CC(C)=O + hydrogen chloride (Cl) → acetyl chloride (CC(=O)Cl) + C=C(C)C=CN(C)C; broken C-C in C=C(C)C=CN(C)CC(C)=O 304.0, Cl-H in hydrogen chloride (Cl) 431.1; formed C-Cl in acetyl chloride (CC(=O)Cl) 352.4, C-H in C=C(C)C=CN(C)C 377.5; ΔH 735.1 - 729.9 = 5.2 kJ/mol

NC(=O)CNC(=O)OCC(F)(F)F + hydrogen ([H][H]) → CNC(=O)OCC(F)(F)F + formamide (NC=O); broken C-C in NC(=O)CNC(=O)OCC(F)(F)F 343.7, H-H in hydrogen ([H][H]) 435.4; formed C-H in CNC(=O)OCC(F)(F)F 395.9, C-H in formamide (NC=O) 392.6; ΔH 779.1 - 788.5 = -9.4 kJ/mol